# Bond dissociation enthalpy by substituent, calculated (isolated molecules, 298.15 K, ±0.03 eV)

| substituent | molecule | product | bond dissociation enthalpy (eV) |
| --- | --- | --- | --- |
| methylthio | CSc1ncccc1Cc1ccccc1 | CSc1nc[c]cc1Cc1ccccc1 + [H] | 4.933 |
| trifluoromethyl | FC(F)(F)c1ncccc1Cc1ccccc1 | FC(F)(F)c1nc[c]cc1Cc1ccccc1 + [H] | 4.916 |
| hydroxy | Oc1ncccc1Cc1ccccc1 | Oc1nc[c]cc1Cc1ccccc1 + [H] | 4.938 |
| H | c1ccc(Cc2cccnc2)cc1 | [c]1cncc(Cc2ccccc2)c1 + [H] | 4.896 |
| fluoromethyl | FCc1ncccc1Cc1ccccc1 | FCc1nc[c]cc1Cc1ccccc1 + [H] | 4.911 |
| fluoro | Fc1ncccc1Cc1ccccc1 | Fc1nc[c]cc1Cc1ccccc1 + [H] | 4.962 |
| tert-butyl | CC(C)(C)c1ncccc1Cc1ccccc1 | CC(C)(C)c1nc[c]cc1Cc1ccccc1 + [H] | 4.907 |
| carboxymethyl | O=C(O)Cc1ncccc1Cc1ccccc1 | O=C(O)Cc1nc[c]cc1Cc1ccccc1 + [H] | 4.952 |
| sulfooxy | O=S(=O)(O)Oc1ncccc1Cc1ccccc1 | O=S(=O)(O)Oc1nc[c]cc1Cc1ccccc1 + [H] | 4.991 |
| azido | [N-]=[N+]=Nc1ncccc1Cc1ccccc1 | [N-]=[N+]=Nc1nc[c]cc1Cc1ccccc1 + [H] | 4.950 |